Bonds broken and formed, computed (isolated molecules, 298.15 K, bond dissociation enthalpies in kcal/mol, from a machine-learned potential, ±0.5 kcal/mol)

COC1CCC(=O)C(S)C1 + water, O → O=C1CCC(O)CC1S + methanol, CO
Broken: C-O in COC1CCC(=O)C(S)C1 87.1, O-H in water, O 118.6
Formed: C-O in O=C1CCC(O)CC1S 95.8, O-H in methanol, CO 104.7
ΔH = 205.7 - 200.5 = 5.2 kcal/mol